Computed reaction thermochemistry (gas phase, 298.15 K, from a machine-learned potential, ±0.7 kcal/mol):

reaction: reaction enthalpy (kcal/mol); ΔG (kcal/mol)
- C=CC(CC(C)=O)OCC=Cc1ccco1 + BrBr ⇌ C=CC(CC(C)=O)OCC(Br)C(Br)c1ccco1: -24.3; -11.9
- C=CC(CC(C)=O)OCC=Cc1ccco1 + [H][H] ⇌ C=CC(CC(C)O)OCC=Cc1ccco1: -13.2; -3.7
- C=CC(CC)OCC=CC(=O)O ⇌ C=CCOC(C=C)CC + O=C=O: -3.3; -14.1
- C=CC(CC)OCC=CC(=O)O + [H][H] ⇌ C=CC(CC)OCCCC(=O)O: -28.0; -19.0
- C=CC(CC)OCC=CC(=O)OC + C ⇌ C=CC(CC)OC + CC=CC(=O)OC: 4.3; 1.5
- C=CC(CC)OCC=CC(=O)OC + Br ⇌ C=CC(CC)OCCC(Br)C(=O)OC: -12.8; -0.2
- C=CC(CCO)OCC=CF + O ⇌ C=CC(CCO)OCC(O)CF: -10.7; 1.1
- C=CC(CCO)OCC=CF + [H][H] ⇌ CCC(CCO)OCC=CF: -28.9; -20.4
- C=CC(CCl)OCC=CC(F)(F)F + C ⇌ C=CC(C)OCC=CC(F)(F)F + CCl: 2.6; 1.2
- C=CC(CCl)OCC=CC(F)(F)F + Br ⇌ FC(F)(F)C=CCOC(CCl)CCBr: -16.8; -5.5
- C=CC(CCl)OCC=CCC#N + Cl ⇌ C=CC(CCl)OCCC(Cl)CC#N: -16.7; -4.8
- C=CC(CCl)OCC=CCC#N + O ⇌ CC(O)C(CCl)OCC=CCC#N: -12.5; -0.9